Computed reaction energies (isolated molecules, 298.15 K, machine-learned potential, ±3 kJ/mol)

reaction	type	reaction enthalpy (kJ/mol)
CC(C)CC(=O)C=CCC(F)(F)F + hydroxylamine, NO ⇌ CC(C)CC(C=CCC(F)(F)F)=NO + water, O	oxime formation	-54
CC(C)CC(=O)C=CCC(F)(F)F + water, O ⇌ CC(C)CC(=O)CC(O)CC(F)(F)F	addition of water to the C=C bond	-49
CC(C)CC(=O)C=CCC(F)(F)F + methanol, CO ⇌ COC(O)(C=CCC(F)(F)F)CC(C)C	addition of methanol to the carbonyl group	-22
CC(C)CC(=O)C=CCC(F)(F)F + hydrogen cyanide, C#N ⇌ CC(C)CC(O)(C#N)C=CCC(F)(F)F	addition of hydrogen cyanide to the carbonyl group	-31
CC(C)CC(=O)C=CCC=O + hydrogen, [H][H] ⇌ CC(C)CC(=O)C=CCCO	hydrogenation of the C=O bond	-77
CC(C)CC(=O)C=CCC=O + hydrogen, [H][H] ⇌ CC(C)CC(O)C=CCC=O	hydrogenation of the C=O bond	-52
CC(C)CC(=O)C=CCC=O + hydrogen bromide, Br ⇌ CC(C)CC(=O)C(Br)CCC=O	addition of hydrogen bromide to the C=C bond	-69
CC(C)CC(=O)C=CCC=O + water, O ⇌ CC(C)CC(=O)CC(O)CC=O	addition of water to the C=C bond	-53
CC(C)CC(=O)C=CCCN + water, O ⇌ CC(C)CC(O)(O)C=CCCN	hydration of the carbonyl group	-2
CC(C)CC(=O)C=CCCN + chlorine, ClCl ⇌ CC(C)CC(=O)C=CCC(N)Cl + hydrogen chloride, Cl	chlorination of a saturated carbon	-146
CC(C)CC(=O)C=CCCN + water, O ⇌ CC(C)CC(=O)C(O)CCCN	addition of water to the C=C bond	-43
CC(C)CC(=O)C=CCCN + hydrogen, [H][H] ⇌ CC(C)CC(O)C=CCCN	hydrogenation of the C=O bond	-43
CC(C)CC(=O)C=CCCc1ccccc1 + hydrogen chloride, Cl ⇌ CC(C)CC(=O)C(Cl)CCCc1ccccc1	addition of hydrogen chloride to the C=C bond	-44
CC(C)CC(=O)C=CCCc1ccccc1 + water, O ⇌ CC(C)CC(=O)CC(O)CCc1ccccc1	addition of water to the C=C bond	-43
CC(C)CC(=O)C=CCCc1ccccc1 + chlorine, ClCl ⇌ CC(C)(Cl)CC(=O)C=CCCc1ccccc1 + hydrogen chloride, Cl	chlorination of a saturated carbon	-134
CC(C)CC(=O)C=CCCc1ccccc1 + nitric acid, O[N+](=O)[O-] ⇌ CC(C)CC(=O)C=CCCc1ccccc1[N+](=O)[O-] + water, O	nitration of the aromatic ring with nitric acid	-114
CC(C)CC(=O)C=CCN + water, O ⇌ CC(C)CC(O)(O)C=CCN	hydration of the carbonyl group	-5
CC(C)CC(=O)C=CCN + hydrogen, [H][H] ⇌ CC(C)CC(=O)CCCN	hydrogenation of the C=C bond	-115
CC(C)CC(=O)C=CCN + 1,3-butadiene, C=CC=C ⇌ CC(C)CC(=O)C1CC=CCC1CN	Diels-Alder reaction with 1,3-butadiene	-161
CC(C)CC(=O)C=CCN + methylamine, CN ⇌ CN=C(C=CCN)CC(C)C + water, O	imine formation with methylamine	1
CC(C)CC(=O)C=CCN(C)C + methylamine, CN ⇌ CN=C(C=CCN(C)C)CC(C)C + water, O	imine formation with methylamine	2
CC(C)CC(=O)C=CCN(C)C + methane, C ⇌ propane, CCC + CCC(=O)C=CCN(C)C	exchange of groups with methane	18
CC(C)CC(=O)C=CCN(C)C + methanol, CO ⇌ COC(O)(C=CCN(C)C)CC(C)C	addition of methanol to the carbonyl group	-20
CC(C)CC(=O)C=CCN(C)C + hydrogen chloride, Cl ⇌ CC(C)CC(=O)CC(Cl)CN(C)C	addition of hydrogen chloride to the C=C bond	-68
CC(C)CC(=O)C=CCO + chlorine, ClCl ⇌ CC(C)(Cl)CC(=O)C=CCO + hydrogen chloride, Cl	chlorination of a saturated carbon	-132
CC(C)CC(=O)C=CCO + water, O ⇌ CC(C)CC(=O)CC(O)CO	addition of water to the C=C bond	-57
CC(C)CC(=O)C=CCO + chlorine, ClCl ⇌ CC(CCl)CC(=O)C=CCO + hydrogen chloride, Cl	chlorination of a saturated carbon	-122
CC(C)CC(=O)C=CCO + methane, C ⇌ C=CC(=O)CC(C)C + ethanol, CCO	exchange of groups with methane	21
CC(C)CC(=O)C=CCS + hydrogen bromide, Br ⇌ CC(C)CC(=O)CC(Br)CS	addition of hydrogen bromide to the C=C bond	-69
CC(C)CC(=O)C=CCS + chlorine, ClCl ⇌ CC(C)C(Cl)C(=O)C=CCS + hydrogen chloride, Cl	chlorination of a saturated carbon	-118
CC(C)CC(=O)C=CCS + chlorine, ClCl ⇌ CC(CCl)CC(=O)C=CCS + hydrogen chloride, Cl	chlorination of a saturated carbon	-122
CC(C)CC(=O)C=CCS + hydrogen, [H][H] ⇌ CC(C)CC(O)C=CCS	hydrogenation of the C=O bond	-51